Calculated conformers (isolated molecules, atoms numbered as in the SMILES, hydrogens last, from a machine-learned potential, ±0.1 kcal/mol)

**CCO[C@H](N(c1nnn[nH]1)[C@@H](N)CO[C@@H]1CCCNC1)C(F)(F)F**

conformer,shape,relative energy (kcal/mol)
1,C1-C2-O3-C4 176°; C2-O3-C4-N5 -78°; O3-C4-N5-C6 129°; C4-N5-C6-N7 12°; C4-N5-C11-N12 131°; O14 on C15 equatorial; hydrogen bond N10-H···N12 2.19 Å,0.00
2,C1-C2-O3-C4 -70°; C2-O3-C4-N5 -69°; O3-C4-N5-C6 -30°; C4-N5-C6-N7 161°; C4-N5-C11-N12 -88°; O14 on C15 equatorial,0.92
3,C1-C2-O3-C4 -73°; C2-O3-C4-N5 -72°; O3-C4-N5-C6 -46°; C4-N5-C6-N7 -172°; C4-N5-C11-N12 -44°; O14 on C15 equatorial; hydrogen bond N10-H···O3 2.27 Å,2.03
4,C1-C2-O3-C4 -180°; C2-O3-C4-N5 -74°; O3-C4-N5-C6 -19°; C4-N5-C6-N7 142°; C4-N5-C11-N12 -57°; O14 on C15 equatorial,2.20
5,C1-C2-O3-C4 167°; C2-O3-C4-N5 -167°; O3-C4-N5-C6 86°; C4-N5-C6-N7 -164°; C4-N5-C11-N12 97°; O14 on C15 equatorial; hydrogen bond N12-H···N7 2.30 Å,10.80

**CCO[C@](N)(CO)Cc1nsc(O)n1**

conformer,shape,relative energy (kcal/mol)
1,C1-C2-O3-C4 165°; C2-O3-C4-N5 179°; O3-C4-N5-H20 58°; O3-C4-C6-O7 56°; C4-C6-O7-H24 -47°; hydrogen bond O7-H···O3 2.30 Å,0.00
2,C1-C2-O3-C4 169°; C2-O3-C4-N5 179°; O3-C4-N5-H20 -60°; O3-C4-C6-O7 55°; C4-C6-O7-H24 -45°; hydrogen bond O7-H···O3 2.27 Å,0.75
3,C1-C2-O3-C4 -168°; C2-O3-C4-N5 62°; O3-C4-N5-H20 68°; O3-C4-C6-O7 -174°; C4-C6-O7-H24 -45°; hydrogen bond N5-H···N10 2.19 Å; hydrogen bond O7-H···N5 2.28 Å,0.89
4,C1-C2-O3-C4 171°; C2-O3-C4-N5 -56°; O3-C4-N5-H20 67°; O3-C4-C6-O7 61°; C4-C6-O7-H24 -58°,1.03
5,C1-C2-O3-C4 174°; C2-O3-C4-N5 -54°; O3-C4-N5-H20 97°; O3-C4-C6-O7 -168°; C4-C6-O7-H24 81°; hydrogen bond O7-H···N14 2.20 Å,1.12

**CCO[C@H](N)[C@H]1CCC[C@H](Cl)CC1**

conformer,shape,relative energy (kcal/mol)
1,C1-C2-O3-C4 -174°; C2-O3-C4-N5 -70°; O3-C4-N5-H20 66°; O3-C4-C6-C7 -71°,0.00
2,C1-C2-O3-C4 -174°; C2-O3-C4-N5 -70°; O3-C4-N5-H20 66°; O3-C4-C6-C7 -60°,0.03
3,C1-C2-O3-C4 86°; C2-O3-C4-N5 -153°; O3-C4-N5-H20 59°; O3-C4-C6-C7 66°,1.03
4,C1-C2-O3-C4 178°; C2-O3-C4-N5 -69°; O3-C4-N5-H20 -76°; O3-C4-C6-C7 175°,1.14
5,C1-C2-O3-C4 179°; C2-O3-C4-N5 -68°; O3-C4-N5-H20 -75°; O3-C4-C6-C7 174°,1.34

**CCO[C@H](N)[C@H]1CCC[C@@H](Cl)CC1**

conformer,shape,relative energy (kcal/mol)
1,C1-C2-O3-C4 -175°; C2-O3-C4-N5 -70°; O3-C4-N5-H20 -53°; O3-C4-C6-C7 -59°,0.00
2,C1-C2-O3-C4 -174°; C2-O3-C4-N5 -72°; O3-C4-N5-H20 64°; O3-C4-C6-C7 176°,0.04
3,C1-C2-O3-C4 -174°; C2-O3-C4-N5 -70°; O3-C4-N5-H20 68°; O3-C4-C6-C7 -174°,0.12
4,C1-C2-O3-C4 -173°; C2-O3-C4-N5 -70°; O3-C4-N5-H20 67°; O3-C4-C6-C7 -169°,0.29
5,C1-C2-O3-C4 69°; C2-O3-C4-N5 -105°; O3-C4-N5-H20 -58°; O3-C4-C6-C7 -177°,1.75

**CCO[C@H](N)[C@@H]1CCC[C@@H](Cl)CC1**

conformer,shape,relative energy (kcal/mol)
1,C1-C2-O3-C4 -174°; C2-O3-C4-N5 -70°; O3-C4-N5-H20 67°; O3-C4-C6-C7 68°,0.00
2,C1-C2-O3-C4 -175°; C2-O3-C4-N5 -70°; O3-C4-N5-H20 68°; O3-C4-C6-C7 -49°,0.11
3,C1-C2-O3-C4 178°; C2-O3-C4-N5 -69°; O3-C4-N5-H20 166°; O3-C4-C6-C7 62°,1.60
4,C1-C2-O3-C4 85°; C2-O3-C4-N5 -151°; O3-C4-N5-H20 -57°; O3-C4-C6-C7 -167°,1.74
5,C1-C2-O3-C4 -84°; C2-O3-C4-N5 -79°; O3-C4-N5-H20 -49°; O3-C4-C6-C7 -172°,1.83

**CCO[C@H](N)[C@H]1CCC[C@@]1(NN)P(C)C**

conformer,shape,relative energy (kcal/mol)
1,C1-C2-O3-C4 -170°; C2-O3-C4-N5 -64°; O3-C4-N5-H22 -45°; O3-C4-C6-C7 -48°; C9-C10-N11-N12 -60°,0.00
2,C1-C2-O3-C4 180°; C2-O3-C4-N5 -72°; O3-C4-N5-H22 168°; O3-C4-C6-C7 171°; C9-C10-N11-N12 180°,1.69
3,C1-C2-O3-C4 86°; C2-O3-C4-N5 -151°; O3-C4-N5-H22 -56°; O3-C4-C6-C7 85°; C9-C10-N11-N12 -58°,4.01
4,C1-C2-O3-C4 109°; C2-O3-C4-N5 -60°; O3-C4-N5-H22 164°; O3-C4-C6-C7 64°; C9-C10-N11-N12 40°,4.49
5,C1-C2-O3-C4 -85°; C2-O3-C4-N5 -68°; O3-C4-N5-H22 171°; O3-C4-C6-C7 -64°; C9-C10-N11-N12 52°,6.30